Computed conformers (gas phase, atoms numbered as in the SMILES, hydrogens last, machine-learned potential, ±0.4 kJ/mol)

C(=C/c1ccco1)/C=N\c1ccccc1:

conformer: shape, relative energy (kJ/mol)
1: C1-C2-C3-C4 179°; C2-C1-C8-N9 175°; C8-N9-C10-C11 120°, 0.00
2: C1-C2-C3-C4 -179°; C2-C1-C8-N9 180°; C8-N9-C10-C11 85°, 0.44
3: C1-C2-C3-C4 -22°; C2-C1-C8-N9 167°; C8-N9-C10-C11 126°, 2.44

C(=C\c1ccco1)/C=N/c1ccccc1:

1: C1-C2-C3-C4 180°; C2-C1-C8-N9 179°; C8-N9-C10-C11 139°, 0.00
2: C1-C2-C3-C4 -180°; C2-C1-C8-N9 5°; C8-N9-C10-C11 44°, 8.30
3: C1-C2-C3-C4 0°; C2-C1-C8-N9 180°; C8-N9-C10-C11 93°, 10.72
4: C1-C2-C3-C4 -2°; C2-C1-C8-N9 -4°; C8-N9-C10-C11 140°, 15.01

O=C1N[C@@H](Oc2ccccc2)[C@H]1c1ccncc1:

1: N3-C4-O5-C6 -178°; C4-O5-C6-C7 -7°; C4-C12-C13-C14 60°, 0.00
2: N3-C4-O5-C6 -76°; C4-O5-C6-C7 -179°; C4-C12-C13-C14 116°, 2.95

C[Si](C)(C)[C@@H]1NC(=O)[C@@H]1[N+](=O)[O-]:

1: C1-Si2-C5-N6 -91°; C7-C9-N10-O11 134°, 0.00
2: C1-Si2-C5-N6 -58°; C7-C9-N10-O11 -177°, 1.69

CS[C@@H](Br)CCCl:

1: C1-S2-C3-Br4 66°; S2-C3-C5-C6 175°; C3-C5-C6-Cl7 -62°, 0.00
2: C1-S2-C3-Br4 69°; S2-C3-C5-C6 65°; C3-C5-C6-Cl7 62°, 1.92
3: C1-S2-C3-Br4 -67°; S2-C3-C5-C6 171°; C3-C5-C6-Cl7 -61°, 3.32
4: C1-S2-C3-Br4 -67°; S2-C3-C5-C6 57°; C3-C5-C6-Cl7 63°, 3.84
5: C1-S2-C3-Br4 66°; S2-C3-C5-C6 -58°; C3-C5-C6-Cl7 -179°, 5.05

O=C(O)CCOCOC[N+](=O)[O-]:

1: O1-C2-O3-H13 1°; O1-C2-C4-C5 18°; C2-C4-C5-O6 68°; C4-C5-O6-C7 -170°; C5-O6-C7-O8 67°, 0.00
2: O1-C2-O3-H13 1°; O1-C2-C4-C5 143°; C2-C4-C5-O6 -175°; C4-C5-O6-C7 -170°; C5-O6-C7-O8 77°, 12.18
3: O1-C2-O3-H13 -7°; O1-C2-C4-C5 93°; C2-C4-C5-O6 -70°; C4-C5-O6-C7 178°; C5-O6-C7-O8 -79°, 12.82
4: O1-C2-O3-H13 1°; O1-C2-C4-C5 34°; C2-C4-C5-O6 68°; C4-C5-O6-C7 88°; C5-O6-C7-O8 72°, 13.15
5: O1-C2-O3-H13 0°; O1-C2-C4-C5 39°; C2-C4-C5-O6 66°; C4-C5-O6-C7 86°; C5-O6-C7-O8 73°, 13.17